Conformers, computed (isolated molecules, atoms numbered as in the SMILES, hydrogens last, from a machine-learned potential, ±0.1 kcal/mol)

C=CC[C@H]1C[N@@]1C1CC1:

| conformer | shape | relative energy (kcal/mol) |
| --- | --- | --- |
| 1 | C1-C2-C3-C4 7°; C2-C3-C4-C5 -152°; C5-N6-C7-C8 -177° | 0.00 |
| 2 | C1-C2-C3-C4 -118°; C2-C3-C4-C5 -150°; C5-N6-C7-C8 176° | 0.02 |
| 3 | C1-C2-C3-C4 115°; C2-C3-C4-C5 91°; C5-N6-C7-C8 -119° | 0.31 |
| 4 | C1-C2-C3-C4 -120°; C2-C3-C4-C5 96°; C5-N6-C7-C8 -118° | 0.59 |

C=CC[C@H]1CN1C=C:

| conformer | shape | relative energy (kcal/mol) |
| --- | --- | --- |
| 1 | C1-C2-C3-C4 -122°; C2-C3-C4-C5 -146°; C5-N6-C7-C8 146° | 0.00 |
| 2 | C1-C2-C3-C4 9°; C2-C3-C4-C5 -151°; C5-N6-C7-C8 153° | 0.27 |
| 3 | C1-C2-C3-C4 -3°; C2-C3-C4-C5 88°; C5-N6-C7-C8 147° | 0.66 |
| 4 | C1-C2-C3-C4 -116°; C2-C3-C4-C5 88°; C5-N6-C7-C8 147° | 0.67 |
| 5 | C1-C2-C3-C4 -121°; C2-C3-C4-C5 -147°; C5-N6-C7-C8 -38° | 2.75 |

C=CC[C@H]1C[N@]1CC#N:

| conformer | shape | relative energy (kcal/mol) |
| --- | --- | --- |
| 1 | C1-C2-C3-C4 -118°; C2-C3-C4-C5 -148°; C5-N6-C7-C8 -35° | 0.00 |
| 2 | C1-C2-C3-C4 113°; C2-C3-C4-C5 -152°; C5-N6-C7-C8 -35° | 0.23 |
| 3 | C1-C2-C3-C4 118°; C2-C3-C4-C5 86°; C5-N6-C7-C8 -34° | 0.40 |
| 4 | C1-C2-C3-C4 2°; C2-C3-C4-C5 -154°; C5-N6-C7-C8 -36° | 0.46 |
| 5 | C1-C2-C3-C4 -118°; C2-C3-C4-C5 87°; C5-N6-C7-C8 -35° | 0.58 |